# Geometry (computed, gas phase, Å, at the energy minimum)

## C=CCSSCC, C5H10S2

Rotational constants (GHz): 2.313, 1.255, 1.039

17
C=CCSSCC C5H10S2
C -1.968 -0.835 -1.293
C -0.846 -1.461 -0.939
C 0.431 -1.334 -1.690
S 1.740 -0.483 -0.740
S 1.027 1.411 -0.584
C 0.153 1.409 1.011
C 1.067 1.184 2.199
H -2.001 -0.205 -2.171
H -2.877 -0.938 -0.717
H -0.825 -2.079 -0.048
H 0.290 -0.801 -2.628
H 0.870 -2.310 -1.904
H -0.642 0.669 0.962
H -0.308 2.398 1.047
H 1.836 1.953 2.247
H 1.557 0.215 2.123
H 0.495 1.205 3.126

## C=CCSSCC(C)(C)C, C8H16S2

Rotational constants (GHz): 1.539, 0.567, 0.510

26
C=CCSSCC(C)(C)C C8H16S2
C -0.324 -0.291 3.610
C 0.050 -1.379 2.936
C 1.466 -1.691 2.607
S 1.821 -1.556 0.819
S 1.638 0.439 0.487
C -0.088 0.650 -0.056
C -0.325 0.607 -1.569
C 0.443 1.733 -2.255
C -1.825 0.808 -1.788
C 0.096 -0.737 -2.154
H 0.408 0.417 3.974
H -1.365 -0.085 3.812
H -0.697 -2.071 2.563
H 2.154 -1.038 3.141
H 1.715 -2.729 2.837
H -0.678 -0.107 0.459
H -0.385 1.627 0.334
H 0.249 1.724 -3.328
H 0.140 2.706 -1.865
H 1.517 1.621 -2.104
H -2.057 0.804 -2.854
H -2.157 1.762 -1.374
H -2.399 0.012 -1.313
H -0.129 -0.765 -3.221
H 1.166 -0.901 -2.030
H -0.431 -1.559 -1.669

## C=CCSSCC(C)=O, C6H10OS2

Rotational constants (GHz): 1.583, 0.852, 0.736

19
C=CCSSCC(C)=O C6H10OS2
C 2.185 1.532 1.227
C 1.942 1.022 0.021
C 1.224 1.771 -1.047
S -0.318 0.956 -1.581
S -1.480 0.984 0.083
C -0.993 -0.528 0.970
C -0.936 -1.754 0.081
C -2.158 -2.102 -0.722
O 0.078 -2.415 0.037
H 1.872 2.536 1.484
H 2.705 0.962 1.983
H 2.245 0.008 -0.217
H 0.993 2.788 -0.736
H 1.809 1.810 -1.969
H -1.772 -0.657 1.726
H -0.029 -0.393 1.450
H -2.221 -1.435 -1.583
H -2.080 -3.127 -1.069
H -3.067 -1.960 -0.138

## C=CCSSCC(N)=O, C5H9NOS2

Rotational constants (GHz): 1.666, 0.788, 0.682

18
C=CCSSCC(N)=O C5H9NOS2
C -1.709 1.444 1.642
C -1.542 0.138 1.436
C -0.505 -0.670 2.134
S 0.747 -1.358 0.998
S 1.686 0.300 0.290
C 0.729 0.701 -1.196
C 0.659 -0.381 -2.261
N 1.775 -1.132 -2.427
O -0.333 -0.492 -2.953
H -1.094 1.981 2.352
H -2.465 2.004 1.111
H -2.155 -0.384 0.710
H -0.934 -1.563 2.593
H 0.004 -0.092 2.903
H -0.286 0.974 -0.928
H 1.227 1.575 -1.623
H 1.716 -1.903 -3.067
H 2.481 -1.141 -1.714

## C=CCSSC[C@H]1CO1, C6H10OS2

Rotational constants (GHz): 1.625, 0.753, 0.685

19
C=CCSSC[C@H]1CO1 C6H10OS2
C -2.161 -0.422 -1.648
C -1.309 0.600 -1.561
C -0.030 0.664 -2.318
S 1.442 0.553 -1.241
S 1.342 -1.352 -0.541
C 0.453 -1.191 1.034
C 1.238 -0.422 2.052
C 0.973 0.993 2.286
O 0.502 -0.002 3.203
H -1.962 -1.261 -2.301
H -3.074 -0.442 -1.071
H -1.518 1.427 -0.892
H 0.097 1.629 -2.813
H 0.032 -0.124 -3.067
H 0.306 -2.221 1.365
H -0.521 -0.736 0.869
H 2.229 -0.805 2.270
H 0.201 1.481 1.706
H 1.760 1.630 2.669

## C=CCSSCCC(=O)O, C6H10O2S2

Rotational constants (GHz): 1.114, 0.862, 0.573

20
C=CCSSCCC(=O)O C6H10O2S2
C -1.757 2.534 -0.528
C -2.061 1.773 0.524
C -1.048 0.943 1.241
S -1.330 -0.800 0.771
S 0.028 -1.800 1.898
C 1.589 -1.586 0.985
C 1.482 -1.846 -0.506
C 1.066 -0.625 -1.283
O 1.284 0.516 -0.958
O 0.484 -0.949 -2.449
H -2.512 3.118 -1.034
H -0.741 2.588 -0.896
H -3.084 1.715 0.876
H -0.039 1.216 0.940
H -1.153 1.010 2.322
H 2.253 -2.313 1.453
H 1.988 -0.590 1.164
H 2.465 -2.119 -0.898
H 0.804 -2.667 -0.727
H 0.282 -0.117 -2.894